Vibrations (calculated, isolated molecules, harmonic)

CP(C)[C@H]1C[C@H]1/C=C\C1CC1, C10H17P:

Harmonic vibrations (cm^-1): 16, 48, 52, 88, 139, 160, 199, 205, 212, 244, 262, 310, 314, 371, 419, 574, 609, 661, 697, 729, 766, 774, 816, 826, 828, 853, 880, 886, 911, 919, 929, 965, 968, 988, 991, 1049, 1056, 1070, 1075, 1123, 1124, 1130, 1204, 1207, 1216, 1237, 1292, 1314, 1316, 1330, 1337, 1376, 1466, 1468, 1474, 1476, 1477, 1481, 1492, 1513, 1710, 3021, 3024, 3109, 3110, 3113, 3125, 3126, 3134, 3134, 3144, 3148, 3165, 3177, 3191, 3228, 3230, 3244
Zero-point energy: 640.3 kJ/mol
Entropy at 298.15 K (vibrations below 60 cm^-1 counted as 60): 478.8 J/(mol K)
Rotational constants (GHz): 2.082, 0.410, 0.370

CP(C)[C@H]1C[C@@H]1/C=C/C1CC1, C10H17P:

Harmonic vibrations (cm^-1): 32, 47, 60, 85, 132, 154, 185, 195, 202, 237, 268, 305, 327, 364, 397, 476, 551, 679, 711, 728, 780, 807, 822, 824, 854, 862, 868, 896, 916, 927, 961, 966, 977, 984, 1026, 1049, 1066, 1079, 1092, 1115, 1123, 1138, 1200, 1203, 1218, 1230, 1258, 1303, 1315, 1329, 1330, 1403, 1425, 1466, 1468, 1471, 1477, 1480, 1490, 1514, 1719, 3023, 3025, 3111, 3112, 3114, 3126, 3126, 3129, 3136, 3137, 3144, 3148, 3153, 3155, 3228, 3232, 3246
Zero-point energy: 639.5 kJ/mol
Entropy at 298.15 K (vibrations below 60 cm^-1 counted as 60): 483.1 J/(mol K)
Rotational constants (GHz): 2.035, 0.367, 0.339

CP(C)[C@H]1C[C@H]1/C=C/CC(=O)O, C9H15O2P:

Harmonic vibrations (cm^-1): 21, 29, 44, 58, 80, 127, 183, 190, 203, 209, 220, 260, 298, 326, 357, 432, 480, 519, 542, 640, 662, 670, 698, 730, 807, 824, 841, 861, 880, 905, 911, 934, 957, 966, 991, 996, 1067, 1071, 1107, 1126, 1150, 1186, 1216, 1240, 1287, 1310, 1314, 1315, 1330, 1331, 1396, 1436, 1460, 1466, 1468, 1477, 1480, 1491, 1726, 1820, 3023, 3025, 3029, 3106, 3111, 3112, 3115, 3125, 3127, 3136, 3143, 3164, 3169, 3230, 3770
Zero-point energy: 589.2 kJ/mol
Entropy at 298.15 K (vibrations below 60 cm^-1 counted as 60): 507.8 J/(mol K)
Rotational constants (GHz): 1.905, 0.280, 0.262

CP(C)[C@H]1C[C@@H]1/C=C\CC(=O)O, C9H15O2P:

Harmonic vibrations (cm^-1): 18, 36, 47, 67, 79, 132, 180, 190, 201, 209, 253, 274, 310, 322, 369, 445, 495, 511, 582, 638, 678, 695, 715, 730, 754, 827, 855, 864, 890, 895, 914, 947, 956, 970, 986, 990, 1029, 1067, 1092, 1108, 1155, 1175, 1219, 1240, 1269, 1286, 1309, 1316, 1332, 1366, 1406, 1459, 1467, 1469, 1474, 1477, 1484, 1490, 1710, 1817, 3023, 3025, 3050, 3110, 3111, 3117, 3118, 3126, 3134, 3136, 3142, 3170, 3182, 3228, 3769
Zero-point energy: 590.3 kJ/mol
Entropy at 298.15 K (vibrations below 60 cm^-1 counted as 60): 502.6 J/(mol K)
Rotational constants (GHz): 1.294, 0.444, 0.359

CP(C)[C@H]1C[C@@H]1/C=C/CCO, C9H17OP:

Harmonic vibrations (cm^-1): 24, 43, 67, 80, 87, 153, 189, 194, 196, 209, 249, 264, 306, 349, 360, 392, 404, 520, 579, 678, 710, 728, 784, 820, 850, 873, 878, 899, 917, 920, 938, 966, 995, 1004, 1020, 1073, 1082, 1097, 1110, 1130, 1151, 1211, 1225, 1233, 1274, 1315, 1317, 1329, 1338, 1369, 1380, 1420, 1432, 1466, 1468, 1477, 1480, 1480, 1493, 1521, 1714, 3002, 3024, 3026, 3035, 3090, 3105, 3112, 3112, 3118, 3126, 3126, 3127, 3138, 3140, 3144, 3233, 3800
Zero-point energy: 638.2 kJ/mol
Entropy at 298.15 K (vibrations below 60 cm^-1 counted as 60): 496.0 J/(mol K)
Rotational constants (GHz): 2.552, 0.310, 0.302

CP(C)[C@H]1C[C@H]1/C=C\OC(F)(F)F, C8H12F3OP:

Harmonic vibrations (cm^-1): 7, 19, 47, 61, 106, 121, 168, 194, 200, 207, 222, 262, 285, 342, 404, 436, 448, 566, 573, 622, 638, 666, 698, 724, 732, 758, 823, 837, 859, 880, 904, 923, 932, 937, 967, 992, 1055, 1073, 1089, 1130, 1190, 1206, 1222, 1265, 1275, 1313, 1315, 1321, 1332, 1362, 1457, 1466, 1468, 1477, 1480, 1492, 1732, 3024, 3026, 3112, 3113, 3119, 3126, 3128, 3138, 3190, 3198, 3232, 3233
Zero-point energy: 502.0 kJ/mol
Entropy at 298.15 K (vibrations below 60 cm^-1 counted as 60): 508.8 J/(mol K)
Rotational constants (GHz): 1.516, 0.277, 0.258